# Proton affinities, calculated (gas phase, 298.15 K, ±2 kJ/mol)

## O=C(C=CCO)c1ccc(Cl)cc1

ion formed,atom,proton affinity (kJ/mol)
OCC=CC(=[OH+])c1ccc(Cl)cc1,O,905

## O=C(C=CCO)c1ccc(F)cc1

ion formed,atom,proton affinity (kJ/mol)
OCC=CC(=[OH+])c1ccc(F)cc1,O,884

## O=C(C=CCO)c1cccs1

ion formed,atom,proton affinity (kJ/mol)
OCC=CC(=[OH+])c1cccs1,O,894

## O=C(Cl)C=CC(O)C1CO1

ion formed,atom,proton affinity (kJ/mol)
OC(C=CC(=[OH+])Cl)C1CO1,O,827
O=C(Cl)C=CC([OH2+])C1CO1,O,815
O=C(Cl)C=CC(O)C1C[OH+]1,O,792

## O=C(F)C=CCO

ion formed,atom,proton affinity (kJ/mol)
OCC=CC(=[OH+])F,O,782

## O=C(O)C(=O)C=CC(O)C(=O)O

ion formed,atom,proton affinity (kJ/mol)
O=C(O)C(=[OH+])C=CC(O)C(=O)O,O,827
O=C(O)C(=O)C=CC(O)C(O)=[OH+],O,823
O=C(C=CC(O)C(=O)O)C(O)=[OH+],O,799
O=C([OH2+])C(=O)C=CC(O)C(=O)O,O,724
O=C(O)C(=O)C=CC(O)C(=O)[OH2+],O,718

## O=C(O)C(=O)C=CC(O)F

ion formed,atom,proton affinity (kJ/mol)
O=C(C=CC(O)F)C(O)=[OH+],O,802
O=C(O)C(=[OH+])C=CC(O)F,O,796
O=C([OH2+])C(=O)C=CC(O)F,O,707

## O=C(S)C=CC(O)C(=O)O

ion formed,atom,proton affinity (kJ/mol)
O=C(O)C(O)C=CC(=[OH+])S,O,861